Calculated reaction enthalpies from bond strengths (gas phase, 298.15 K, bond dissociation enthalpies in kcal/mol, machine-learned potential, ±0.5 kcal/mol):

Cc1csc(F)n1 + C -> CCc1csc(F)n1 + [H][H]: ΔH 12.7 kcal/mol
  broken: C-H in Cc1csc(F)n1 90.1, C-H in C 104.7
  formed: C-C in CCc1csc(F)n1 78.0, H-H in [H][H] 104.1